**Calculated geometry (gas phase, Å, at the energy minimum)**

CO[C@@H]1CC[C@H]1c1ccncc1, C10H13NO

25
CO[C@@H]1CC[C@H]1c1ccncc1 C10H13NO
C 0.555 0.690 2.595
O -1.777 0.422 1.820
C 1.544 0.825 1.416
C 0.247 0.014 -3.265
H 1.451 -2.836 -2.310
N 0.719 -1.231 -3.365
C 0.107 0.695 -2.062
H 0.846 0.098 3.457
C 0.473 0.071 -0.872
C 1.069 -1.827 -2.221
H -0.284 1.704 -2.055
C 0.969 -1.229 -0.972
H -0.032 0.491 -4.196
C -2.624 -0.146 0.841
H -0.077 1.761 0.312
H -2.531 -1.236 0.829
H 2.165 1.714 1.367
H -0.327 -1.009 1.544
C -0.441 0.081 1.610
H 1.279 -1.777 -0.093
H -3.642 0.126 1.099
H -2.389 0.234 -0.157
C 0.335 0.759 0.446
H 0.193 1.664 2.919
H 2.173 -0.058 1.314

Rotational constants (GHz): 1.693, 0.607, 0.532

NCc1ccc(Br)cn1, C6H7BrN2

16
NCc1ccc(Br)cn1 C6H7BrN2
C -0.542 -0.436 2.070
N 1.237 -0.288 -2.317
C -1.125 0.818 1.946
H 1.640 -1.735 -0.769
H -0.354 1.311 -1.299
N 0.081 -1.038 1.058
C 0.136 -0.408 -0.121
C -0.427 0.849 -0.326
C -1.070 1.480 0.730
H -1.518 2.456 0.613
H 2.054 0.246 -2.052
H 0.120 -1.893 -1.627
H 1.495 -0.836 -3.125
C 0.828 -1.165 -1.226
H -0.576 -0.965 3.013
Br -1.980 1.603 3.431

Rotational constants (GHz): 4.808, 0.459, 0.422